Geometry, computed (gas phase, Å, at the energy minimum)

22
C9H9NO3
C 0.597 1.200 0.342
N -3.615 -1.270 -0.918
C 3.070 1.171 0.399
H 1.790 2.928 0.490
C -3.070 -1.757 0.197
H -0.965 0.511 -1.982
H 1.725 -0.889 1.489
C -2.842 -0.473 -1.662
C 0.433 -0.304 0.219
H -0.312 1.788 0.376
H -3.705 -2.402 0.791
H 4.889 1.511 0.175
C -0.981 -0.654 -0.163
H -1.381 -1.912 1.528
C 1.765 1.851 0.417
C -1.771 -1.486 0.617
O 3.265 -0.011 0.584
O 0.765 -0.955 1.426
C -1.537 -0.139 -1.332
H 1.094 -0.653 -0.581
O 4.074 2.029 0.158
H -3.290 -0.086 -2.568
SMILES: O=C(O)/C=C\[C@@H](O)c1ccncc1

18
C6H7BrO4
O -2.104 -2.027 -0.802
C -1.253 -2.601 0.070
H 0.984 4.287 0.833
H -1.808 -3.271 0.717
H 0.895 1.931 -1.682
H 2.019 1.229 -0.521
C 0.973 1.497 -0.689
Br 0.022 -3.909 -0.830
O 1.274 3.673 0.146
C 0.219 -0.547 0.609
O -0.586 -0.029 -1.581
O -0.201 2.376 1.228
H -1.634 -1.305 -1.266
C -0.324 -1.749 0.869
H 0.863 -0.128 1.370
H -0.041 -2.212 1.807
C 0.107 0.258 -0.618
C 0.594 2.530 0.341
SMILES: O=C(O)CC(=O)/C=C\[C@@H](O)Br

29
C12H12O5
C 1.953 1.034 3.563
H -3.557 -3.152 -2.183
C -3.027 -2.218 -2.308
H -2.878 0.484 -4.336
H 0.964 1.463 3.710
C 1.979 1.534 1.023
H 0.195 0.563 1.628
O 0.763 -1.065 3.574
C -1.351 -0.668 -1.556
H -1.089 1.096 -2.766
H 2.800 -2.009 3.176
O 1.014 1.163 -1.589
C -1.646 0.184 -2.615
C -2.037 -1.870 -1.402
O 3.687 2.234 2.457
C 0.142 0.886 -0.538
C -2.651 -0.177 -3.512
O -0.389 -0.417 -0.606
H -0.666 1.617 -0.628
H 2.543 1.960 0.203
C 2.632 1.647 2.344
H -4.113 -1.643 -4.072
O 2.978 -1.061 3.232
H -1.785 -2.510 -0.568
H 2.584 1.265 4.419
C 0.781 0.980 0.819
C -3.342 -1.371 -3.367
H 1.721 0.512 -1.562
C 1.796 -0.461 3.462
SMILES: O=C(O)CC(=O)/C=C/[C@@H](O)Oc1ccccc1